Computed molecules in contact (isolated molecules, best geometry found, against the relaxed molecules far apart, ±0.004 eV)

pair	interaction energy (eV)	closest contact
O[C@@H](S)Br with benzene, c1ccccc1	-0.244	H···C 2.48 Å